**Conformers, calculated (isolated molecules, atoms numbered as in the SMILES, hydrogens last, ±0.4 kJ/mol)**

CP(C)COC(=O)/C=C/[N+](=O)[O-]

conformer: shape | ΔE (kJ/mol)
1: C1-P2-C4-O5 -52°; P2-C4-O5-C6 -101°; C4-O5-C6-O7 -2°; O5-C6-C8-C9 178°; C8-C9-N10-O11 -1° | 0.0
2: C1-P2-C4-O5 -50°; P2-C4-O5-C6 101°; C4-O5-C6-O7 2°; O5-C6-C8-C9 3°; C8-C9-N10-O11 1° | 2.2
3: C1-P2-C4-O5 -51°; P2-C4-O5-C6 -180°; C4-O5-C6-O7 0°; O5-C6-C8-C9 180°; C8-C9-N10-O11 -180° | 2.3
4: C1-P2-C4-O5 -51°; P2-C4-O5-C6 -180°; C4-O5-C6-O7 0°; O5-C6-C8-C9 0°; C8-C9-N10-O11 -180° | 4.4
5: C1-P2-C4-O5 -79°; P2-C4-O5-C6 102°; C4-O5-C6-O7 1°; O5-C6-C8-C9 -179°; C8-C9-N10-O11 -179° | 7.6

CP(C)COC(=O)/C=C\[N+](=O)[O-]

1: C1-P2-C4-O5 -62°; P2-C4-O5-C6 98°; C4-O5-C6-O7 -4°; O5-C6-C8-C9 86°; C8-C9-N10-O11 1° | 0.0
2: C1-P2-C4-O5 48°; P2-C4-O5-C6 101°; C4-O5-C6-O7 -3°; O5-C6-C8-C9 53°; C8-C9-N10-O11 37° | 0.7
3: C1-P2-C4-O5 -50°; P2-C4-O5-C6 168°; C4-O5-C6-O7 9°; O5-C6-C8-C9 75°; C8-C9-N10-O11 -166° | 0.7
4: C1-P2-C4-O5 -51°; P2-C4-O5-C6 -169°; C4-O5-C6-O7 -8°; O5-C6-C8-C9 -67°; C8-C9-N10-O11 -25° | 0.8
5: C1-P2-C4-O5 -51°; P2-C4-O5-C6 -104°; C4-O5-C6-O7 5°; O5-C6-C8-C9 78°; C8-C9-N10-O11 -169° | 2.2

CP(C)COC(=O)/C=C/c1ccc([N+](=O)[O-])cc1

1: C1-P2-C4-O5 51°; P2-C4-O5-C6 101°; C4-O5-C6-O7 2°; O5-C6-C8-C9 -180°; C8-C9-C10-C11 -178° | 0.0
2: C1-P2-C4-O5 -50°; P2-C4-O5-C6 180°; C4-O5-C6-O7 0°; O5-C6-C8-C9 179°; C8-C9-C10-C11 -5° | 2.7
3: C1-P2-C4-O5 -52°; P2-C4-O5-C6 166°; C4-O5-C6-O7 0°; O5-C6-C8-C9 177°; C8-C9-C10-C11 170° | 3.2
4: C1-P2-C4-O5 -50°; P2-C4-O5-C6 101°; C4-O5-C6-O7 1°; O5-C6-C8-C9 -1°; C8-C9-C10-C11 169° | 3.2
5: C1-P2-C4-O5 -174°; P2-C4-O5-C6 -173°; C4-O5-C6-O7 0°; O5-C6-C8-C9 -179°; C8-C9-C10-C11 10° | 7.3

CP(C)COC(=O)/C=C/c1ccccc1

1: C1-P2-C4-O5 51°; P2-C4-O5-C6 101°; C4-O5-C6-O7 2°; O5-C6-C8-C9 180°; C8-C9-C10-C11 3° | 0.0
2: C1-P2-C4-O5 50°; P2-C4-O5-C6 166°; C4-O5-C6-O7 0°; O5-C6-C8-C9 179°; C8-C9-C10-C11 172° | 3.2
3: C1-P2-C4-O5 -50°; P2-C4-O5-C6 -180°; C4-O5-C6-O7 0°; O5-C6-C8-C9 0°; C8-C9-C10-C11 175° | 5.0
4: C1-P2-C4-O5 175°; P2-C4-O5-C6 177°; C4-O5-C6-O7 0°; O5-C6-C8-C9 -179°; C8-C9-C10-C11 4° | 7.4